Torsional energies (computed, isolated molecules, the rest relaxed at each angle, atoms numbered as in the SMILES, hydrogens last, from a machine-learned potential, ±0.004 eV)

C=C[C@@H](Cl)C=O:

{"c2_c3_c5_o6_angle_degrees": -120, "torsional_energy_ev": 0.059}
{"c2_c3_c5_o6_angle_degrees": -60, "torsional_energy_ev": 0.117}
{"c2_c3_c5_o6_angle_degrees": 0, "torsional_energy_ev": 0.011}
{"c2_c3_c5_o6_angle_degrees": 60, "torsional_energy_ev": 0.044}
{"c2_c3_c5_o6_angle_degrees": 120, "torsional_energy_ev": 0.000}
{"c2_c3_c5_o6_angle_degrees": 180, "torsional_energy_ev": 0.133}

O=C1C[C@@H]([C@@H]2CO2)N1:

{"c3_c4_c5_c6_angle_degrees": -120, "torsional_energy_ev": 0.008}
{"c3_c4_c5_c6_angle_degrees": -60, "torsional_energy_ev": 0.121}
{"c3_c4_c5_c6_angle_degrees": 0, "torsional_energy_ev": 0.106}
{"c3_c4_c5_c6_angle_degrees": 60, "torsional_energy_ev": 0.138}
{"c3_c4_c5_c6_angle_degrees": 120, "torsional_energy_ev": 0.036}
{"c3_c4_c5_c6_angle_degrees": 180, "torsional_energy_ev": 0.178}

C1=C[C@@H](c2ccccc2)CO1:

{"c2_c3_c4_c5_angle_degrees": -120, "torsional_energy_ev": 0.001}
{"c2_c3_c4_c5_angle_degrees": -60, "torsional_energy_ev": 0.116}
{"c2_c3_c4_c5_angle_degrees": 0, "torsional_energy_ev": 0.048}
{"c2_c3_c4_c5_angle_degrees": 60, "torsional_energy_ev": 0.001}
{"c2_c3_c4_c5_angle_degrees": 120, "torsional_energy_ev": 0.117}
{"c2_c3_c4_c5_angle_degrees": 180, "torsional_energy_ev": 0.047}